Cross cut from silicon carbide, C19H48Si20, heated, 1.5 ps at each temperature, calculated

{"temperature (K)": "300", "bonds left from before heating": "100%", "pieces": "1", "outcome": "holds its shape"}
{"temperature (K)": "700", "bonds left from before heating": "100%", "pieces": "1", "outcome": "holds its shape"}
{"temperature (K)": "1100", "bonds left from before heating": "100%", "pieces": "1", "outcome": "holds its shape"}
{"temperature (K)": "1600", "bonds left from before heating": "100%", "pieces": "1", "outcome": "holds its shape"}
{"temperature (K)": "2200", "bonds left from before heating": "100%", "pieces": "1", "outcome": "holds its shape"}


Dumbbell cut from magnesium oxide, Mg14O14

Root-mean-square spreads of the atoms along three axes (Å): as cut 5.0 × 1.5 × 1.3, relaxed 3.5 × 1.4 × 1.2

Energy released: 26.2 eV, ±2%

As cut (Å):
O -6.24 -2.09 -2.10
Mg -6.20 -2.09 0.03
O -6.21 -2.08 2.08
Mg -6.27 0.03 -2.07
O -6.25 -0.03 0.01
Mg -6.25 -0.00 2.12
Mg -4.18 -2.09 -2.07
O -4.17 -2.08 -0.02
Mg -4.17 -2.09 2.06
O -4.16 0.04 -2.11
Mg -4.19 -0.02 -0.01
O -4.13 0.03 2.04
O -4.19 2.09 0.02
O -2.07 0.02 0.01
O 2.09 0.01 0.02
O 4.18 -2.06 0.01
Mg 4.17 -2.06 2.09
O 4.16 -0.02 -2.10
Mg 4.18 0.02 0.04
O 4.15 -0.01 2.05
Mg 4.16 2.08 -2.08
O 4.16 2.09 0.02
Mg 4.15 2.12 2.07
Mg 6.18 -2.05 -0.03
Mg 6.22 0.02 -2.09
O 6.25 -0.00 0.01
Mg 6.24 -0.02 2.07
Mg 6.25 2.09 0.00

Relaxed (Å):
O (-3.47, -2.54, -2.04); Mg (-3.78, -4.14, -1.06); O (-4.01, -4.26, 0.81); Mg (-3.15, -0.97, -1.00); O (-4.17, -0.98, 0.69); Mg (-3.73, -2.58, 1.65); Mg (-1.57, -2.96, -1.86); O (-1.85, -4.62, -1.00); Mg (-2.04, -4.42, 0.86); O (-1.16, -1.24, -1.12); Mg (-1.16, -1.19, 1.03); O (-1.83, -2.79, 1.81); O (-2.89, -0.12, 0.78); O (0.66, -0.54, 0.97); O (0.32, 2.59, 1.02); O (3.27, 0.15, 0.81); Mg (1.54, 1.16, 1.52); O (1.45, 1.30, -1.57); Mg (0.50, -0.31, -1.03); O (2.94, 2.67, 2.06); Mg (0.65, 2.85, -0.81); O (1.90, 4.34, -0.55); Mg (1.69, 3.86, 1.35); Mg (2.36, -1.52, 0.71); Mg (3.23, 0.61, -1.13); O (4.45, 2.13, -0.79); Mg (4.24, 1.74, 1.10); Mg (3.46, 3.61, -1.16)


Fish cut from germanium, Ge36H46, heated, 1.5 ps at each temperature

temperature (K): 300, 700, 1100, 1600, 2200
bonds left from before heating: 100%, 100%, 100%, 100%, 96%
pieces: 1, 1, 1, 1, 1
outcome: holds its shape, holds its shape, holds its shape, holds its shape, holds its shape


Horse cut from silicon, H52Si53, heated, 1.5 ps at each temperature

temperature (K)	bonds left from before heating	pieces	outcome
300	100%	1	holds its shape
700	100%	1	holds its shape
1100	100%	1	holds its shape
1600	100%	1	holds its shape
2200	100%	1	holds its shape